Calculated enthalpies of isomers (gas phase, 298.15 K):

C8H14O2 (±0.8 kJ/mol)

isomer: ΔH relative to the lowest isomer listed (kJ/mol)
OCC/C=C(/CO)C1CC1: 5
OCC/C=C(\CO)C1CC1: 0

C7H12O2Si (±0.8 kJ/mol)

CC(=O)C/C=C\C(=O)C[SiH3]: 2
CC(=O)C/C=C/C(=O)C[SiH3]: 0

C9H12 (±1.7 kJ/mol)

C=CCC1=C[C@@H]1C(=C)C: 225
C#CC[C@@H]1C=CCCC1: 81
C#CC[C@@H]1CC=CCC1: 79
CC#C[C@@H]1C=CCCC1: 71
CC#C[C@@H]1CC=CCC1: 66
C1=CC(C2CC2)C=CC1: 52
C1=CC(C2CCC2)C=C1: 51
C=CCC1C=CCC=C1: 28
C=C[C@H]1C=C[C@@H](C)C=C1: 24
CC[C@H]1[C@@H]2C=CC=C[C@@H]21: 21
C=C(C)C1C=CCC=C1: 14
CCC1C=CC=CC=C1: 0

C11H18S (±0.9 kJ/mol)

C=C[C@@H](S/C=C\C1CC1)C(C)C: 3
C=C[C@@H](S/C=C/C1CC1)C(C)C: 0

C6H7N7O (±3 kJ/mol)

CC(=O)N(c1c[nH]nn1)c1cnn[nH]1: 160
O=C(Nc1ccn[nH]1)Nc1nnc[nH]1: 0

C8H11NO5S (±1 kJ/mol)

NS(=O)(=O)[C@@H]1C[C@@]2(C=O)[C@@H](C(=O)O)C[C@H]12: 209
NS(=O)(=O)[C@@H]1C[C@@]2(C=O)[C@@H]1C[C@H]2C(=O)O: 9
NS(=O)(=O)[C@@H]1C[C@@]2(C=O)[C@@H](C(=O)O)C[C@@H]12: 0

C9H8N4O4S (±3 kJ/mol)

O=S(=O)(Nc1ccc2c(c1)OCN2)c1conn1: 272
COc1cnc(SCc2nnno2)c(C(=O)O)c1: 194
NS(=O)(=O)c1ccc(C(=O)Nc2cnoc2)cn1: 146
COC(=O)c1c[nH]cc1OC(=O)Cc1nnns1: 104
NCOC(=O)n1ccc(OC(=O)c2ncsn2)c1: 0

C7H6O4 (±0.9 kJ/mol)

O=C(O)[C@@H]1O[C@@H]1c1ccco1: 5
O=C(O)[C@@H]1O[C@H]1c1ccco1: 0